# Reaction energies (calculated, isolated molecules, 298.15 K, machine-learned potential, ±3 kJ/mol)

reaction: type | reaction enthalpy (kJ/mol) | Gibbs energy of reaction (kJ/mol)
methyl formate, COC=O + Cc1cc(N)cc(-c2ccccc2)c1 → COC(=O)c1cc(N)cc(-c2ccccc2)c1 + methane, C: reverse of the exchange of groups with methane | -42 | -30
COC(=O)c1cc(N)c(Cl)c(-c2ccccc2)c1 + hydrogen chloride, Cl → COC(=O)c1cc(N)cc(-c2ccccc2)c1 + chlorine, ClCl: reverse of the chlorination of the aromatic ring | 120 | 117
CN(C)c1ccc(C(=O)OCCl)cn1 + hydrogen chloride, Cl → COC(=O)c1ccc(N(C)C)nc1 + chlorine, ClCl: reverse of the chlorination of a saturated carbon | 119 | 116
COC(=O)c1cnc(N(C)C)c(Cl)c1 + hydrogen chloride, Cl → COC(=O)c1ccc(N(C)C)nc1 + chlorine, ClCl: reverse of the chlorination of the aromatic ring | 100 | 95
ethane, CC + CC(C)c1csc(NC=O)n1 → CC(=O)Nc1nc(C(C)C)cs1 + methane, C: reverse of the exchange of groups with methane | -40 | -39
CC(=O)Nc1nc(C(C)(C)Cl)cs1 + hydrogen chloride, Cl → CC(=O)Nc1nc(C(C)C)cs1 + chlorine, ClCl: reverse of the chlorination of a saturated carbon | 134 | 128
CC(=O)OCOCC(C)(O)O → CC(=O)COCOC(C)=O + water, O: reverse of the hydration of the carbonyl group | 31 | -21
CC(=O)OCOCC(C)=NO + water, O → CC(=O)COCOC(C)=O + hydroxylamine, NO: reverse of the oxime formation | 44 | 41
COc1cc2ccccc2o1 + carbon dioxide, O=C=O → COc1cc2ccc(C(=O)O)cc2o1: reverse of the loss of carbon dioxide | 12 | 57
COc1cc2c([N+](=O)[O-])cc(C(=O)O)cc2o1 + water, O → COc1cc2ccc(C(=O)O)cc2o1 + nitric acid, O[N+](=O)[O-]: reverse of the nitration of the aromatic ring with nitric acid | 128 | 121
C=Cc1ccc2cccc(C=O)c2c1 → C#Cc1ccc2cccc(C=O)c2c1 + hydrogen, [H][H]: reverse of the hydrogenation of the C#C bond to C=C | 175 | 138
C#Cc1ccc2ccc([N+](=O)[O-])c(C=O)c2c1 + water, O → C#Cc1ccc2cccc(C=O)c2c1 + nitric acid, O[N+](=O)[O-]: reverse of the nitration of the aromatic ring with nitric acid | 97 | 90
CCCc1ccc(NC(C)=O)o1 → CC(=O)Nc1ccc(C2CC2)o1 + hydrogen, [H][H]: reverse of the opening of the three-membered ring with hydrogen | 152 | 119
acetic acid, CC(=O)O + Nc1ccc(C2CC2)o1 → CC(=O)Nc1ccc(C2CC2)o1 + water, O: reverse of the hydrolysis of the C(=O)-N bond | -10 | -3
CNC(=O)C=NOC(C)=O + water, O → CC(=O)ON=CC(=O)O + methylamine, CN: reverse of the condensation of the acid with methylamine | 46 | 45
CC(=O)ONCC(=O)O → CC(=O)ON=CC(=O)O + hydrogen, [H][H]: reverse of the hydrogenation of the C=N bond | 95 | 58